## Computed bond strengths (gas phase, 298.15 K, machine-learned potential, ±0.5 kcal/mol)

### C=Cc1cocc1C(C)C

bond: radicals formed, bond dissociation enthalpy (kcal/mol)
C-C: vinyl radical ([CH]=C) + CC(C)c1[c]coc1, 122.2
C-H: C=Cc1[c]occ1C(C)C + hydrogen atom ([H]), 119.4
C-H: C=Cc1co[c]c1C(C)C + hydrogen atom ([H]), 119.3
C-H: [CH]=Cc1cocc1C(C)C + hydrogen atom ([H]), 110.3
C-C: C=Cc1[c]coc1 + isopropyl radical (C[CH]C), 107.1
C-H: C=[C]c1cocc1C(C)C + hydrogen atom ([H]), 103.3
C-H: [CH2]C(C)c1cocc1C=C + hydrogen atom ([H]), 102.6
C-H: C=Cc1cocc1[C](C)C + hydrogen atom ([H]), 88.9
C-C: C=Cc1cocc1[CH]C + methyl radical ([CH3]), 77.9

### C=Cc1cocc1C(N)=O

C-C: vinyl radical ([CH]=C) + NC(=O)c1[c]coc1, 121.7
C-H: C=Cc1[c]occ1C(N)=O + hydrogen atom ([H]), 120.3
C-H: C=Cc1co[c]c1C(N)=O + hydrogen atom ([H]), 119.2
C-H: [CH]=Cc1cocc1C(N)=O + hydrogen atom ([H]), 111.3
N-H: C=Cc1cocc1C([NH])=O + hydrogen atom ([H]), 110.3
C-C: C=Cc1[c]coc1 + N[C]=O, 106.3
C-H: C=[C]c1cocc1C(N)=O + hydrogen atom ([H]), 102.1
C-N: C=Cc1cocc1[C]=O + amino radical ([NH2]), 97.3

### C=Cc1cocc1C=C

C-C: vinyl radical ([CH]=C) + C=Cc1[c]coc1, 121.3
C-H: C=Cc1[c]occ1C=C + hydrogen atom ([H]), 119.7
C-H: [CH]=Cc1cocc1C=C + hydrogen atom ([H]), 110.8
C-H: C=[C]c1cocc1C=C + hydrogen atom ([H]), 102.8